# Geometry (calculated, isolated molecules, Å, at the energy minimum)

## C=C[C@]12CCCO[C@H]1OCC2, C9H14O2

Rotational constants (GHz): 1.463, 1.227, 0.856

25
C9H14O2
C 0.9949 -2.0032 -1.8742
C 0.6828 -1.6903 -0.6169
C 0.0236 -0.4205 -0.1485
C -0.1268 0.6143 -1.2606
C -0.4812 1.9961 -0.7258
C 0.4643 2.3522 0.4033
O 0.3609 1.4007 1.4494
C 0.8147 0.1199 1.0581
O 0.5461 -0.7564 2.0966
C -0.8181 -1.1945 1.9766
C -1.2887 -0.7842 0.5759
H 1.4483 -2.9559 -2.1056
H 0.8070 -1.3356 -2.7028
H 0.8961 -2.4100 0.1669
H -0.8654 0.2714 -1.9878
H 0.8266 0.6882 -1.7906
H -0.4081 2.7364 -1.5239
H -1.5039 2.0241 -0.3474
H 0.2243 3.3154 0.8474
H 1.4982 2.3923 0.0346
H 1.8969 0.1441 0.8959
H -1.4135 -0.7316 2.7614
H -0.8204 -2.2738 2.1210
H -1.8191 -1.5846 0.0644
H -1.9393 0.0854 0.6325

## C=C[C@]12CCOC[C@H]1CO[C@H]([Si](C)(C)C)[C@@H]2Cl, C13H23ClO2Si

Rotational constants (GHz): 0.658, 0.274, 0.243

40
C13H23ClO2Si
C -2.0926 3.0591 -1.0529
C -1.9492 1.7369 -1.1300
C -0.6719 0.9434 -0.9563
C 0.5680 1.8149 -1.2202
C 0.6973 2.1670 -2.6955
O 0.7352 1.0007 -3.4987
C -0.4689 0.2654 -3.3694
C -0.6699 -0.2420 -1.9473
C 0.3999 -1.2718 -1.6056
O 0.2929 -1.7349 -0.2702
C 0.4673 -0.6802 0.6665
Si 0.6382 -1.4804 2.3888
C -0.5683 -2.8774 2.6259
C 2.3800 -2.1526 2.4468
C 0.4206 -0.1421 3.6743
C -0.5952 0.3943 0.4889
Cl -2.1912 -0.2840 0.9960
H -3.0697 3.5071 -1.1606
H -1.2655 3.7332 -0.8802
H -2.8354 1.1378 -1.3033
H 0.5262 2.7251 -0.6193
H 1.4716 1.2843 -0.9236
H 1.6302 2.6953 -2.8812
H -0.1339 2.8035 -3.0150
H -0.3919 -0.5688 -4.0662
H -1.3180 0.8901 -3.6709
H -1.6432 -0.7375 -1.8865
H 1.3996 -0.8601 -1.7776
H 0.2803 -2.1481 -2.2418
H 1.4376 -0.1920 0.4752
H -0.5857 -3.5082 1.7367
H -1.5789 -2.5152 2.8034
H -0.2657 -3.4928 3.4754
H 3.1214 -1.3592 2.3389
H 2.5365 -2.8718 1.6414
H 2.5715 -2.6618 3.3926
H 0.5977 -0.5438 4.6733
H 1.1250 0.6780 3.5218
H -0.5906 0.2659 3.6529
H -0.4112 1.2228 1.1736

## C=C[C@]12CCOC[C@H]1CO[C@@H]([Si](C)(C)C)[C@H]2Cl, C13H23ClO2Si

Rotational constants (GHz): 0.630, 0.291, 0.266

40
C13H23ClO2Si
C -1.7804 -2.8727 0.5636
C -0.8651 -2.3830 -0.2704
C 0.4032 -1.6164 0.0576
C 1.5582 -2.5287 -0.4288
C 2.9238 -2.2562 0.1913
O 2.8403 -2.1567 1.6008
C 2.0030 -1.0777 1.9642
C 0.5543 -1.3473 1.5695
C -0.3482 -0.2212 2.0597
O -0.2294 0.9461 1.2636
C -0.6596 0.6920 -0.0691
Si -0.9581 2.3761 -0.9081
C -2.5750 2.9960 -0.2088
C -1.1212 2.0820 -2.7462
C 0.3891 3.5975 -0.5092
C 0.2633 -0.3025 -0.7557
Cl 1.8330 0.5035 -1.1443
H -2.6127 -3.4456 0.1808
H -1.7342 -2.7345 1.6341
H -0.9889 -2.5797 -1.3327
H 1.6313 -2.4776 -1.5185
H 1.2822 -3.5525 -0.1692
H 3.3753 -1.3504 -0.2135
H 3.5860 -3.0949 -0.0162
H 2.3633 -0.1452 1.5196
H 2.0687 -0.9908 3.0483
H 0.2712 -2.2648 2.0937
H -0.0647 0.0693 3.0717
H -1.3964 -0.5370 2.0726
H -1.6448 0.1947 -0.0313
H -2.5035 3.1071 0.8741
H -3.3959 2.3105 -0.4242
H -2.8340 3.9692 -0.6283
H -0.1811 1.7343 -3.1761
H -1.8924 1.3404 -2.9635
H -1.4014 3.0045 -3.2574
H 0.0710 4.6069 -0.7768
H 1.3118 3.3739 -1.0404
H 0.6007 3.5802 0.5605
H -0.1425 -0.5491 -1.7371

## C=C[C@]12CCOC[C@@H]1CO[C@H]([Si](C)(C)C)[C@@H]2Cl, C13H23ClO2Si

Rotational constants (GHz): 0.700, 0.269, 0.236

40
C13H23ClO2Si
C 1.3450 -1.7255 -2.5959
C 1.0697 -0.8168 -1.6619
C -0.2643 -0.1445 -1.4221
C -1.2899 -0.4384 -2.5222
C -0.9624 0.2800 -3.8247
O -0.8343 1.6802 -3.6303
C 0.2084 1.9665 -2.7208
C -0.0948 1.3886 -1.3485
C 0.9628 1.7703 -0.3161
O 1.0512 0.8145 0.7346
C -0.2292 0.3007 1.1004
Si -0.0049 -0.4260 2.8497
C 1.4226 -1.6202 2.8952
C 0.3993 1.0522 3.9179
C -1.6090 -1.1823 3.4325
C -0.8416 -0.5325 -0.0368
Cl -0.7340 -2.3164 0.2114
H 0.6147 -2.0811 -3.3081
H 2.3331 -2.1591 -2.6555
H 1.8550 -0.5445 -0.9687
H -1.3786 -1.5129 -2.6910
H -2.2669 -0.0832 -2.1853
H -0.0400 -0.1066 -4.2670
H -1.7707 0.1493 -4.5408
H 0.2896 3.0522 -2.6744
H 1.1579 1.5615 -3.0938
H -1.0636 1.7994 -1.0462
H 0.7433 2.7583 0.1023
H 1.9540 1.8066 -0.7714
H -0.9130 1.1548 1.2381
H 1.2058 -2.5418 2.3591
H 2.3008 -1.1592 2.4413
H 1.6704 -1.8696 3.9286
H 0.6056 0.7396 4.9428
H 1.2802 1.5712 3.5399
H -0.4276 1.7635 3.9485
H -1.8625 -2.0796 2.8706
H -2.4335 -0.4736 3.3330
H -1.5341 -1.4495 4.4881
H -1.9145 -0.3461 -0.0524

## C=C[C@]12CN[C@H](C(N)=O)C[C@H]1CCO2, C10H16N2O2

Rotational constants (GHz): 1.310, 0.469, 0.402

30
C10H16N2O2
C 0.0415 -0.3537 3.4210
C 0.1593 0.1379 2.1899
C 0.2360 -0.6983 0.9490
C 1.4791 -0.3308 0.1286
N 1.3252 0.9804 -0.4967
C 0.2566 0.9522 -1.4924
C 0.1230 2.2780 -2.2232
N 0.6577 3.3426 -1.5760
O -0.4453 2.3557 -3.2956
C -1.0679 0.6745 -0.7820
C -1.0315 -0.5788 0.0828
C -1.0366 -1.9211 -0.6422
C -0.5433 -2.8539 0.4547
O 0.3324 -2.0804 1.2829
H -0.0150 0.3039 4.2764
H 0.0072 -1.4200 3.5889
H 0.2139 1.2081 2.0260
H 2.3447 -0.3177 0.7896
H 1.6368 -1.1227 -0.6152
H 2.1969 1.2235 -0.9515
H 0.4275 0.1938 -2.2665
H 0.9999 3.2240 -0.6393
H 0.4854 4.2586 -1.9469
H -1.8619 0.6039 -1.5258
H -1.2904 1.5360 -0.1476
H -1.8872 -0.5593 0.7627
H -2.0253 -2.1937 -1.0065
H -0.3515 -1.9161 -1.4899
H 0.0087 -3.7138 0.0795
H -1.3758 -3.2127 1.0650

## C=C[C@]12CN[C@H](C(N)=O)C[C@@H]1CCO2, C10H16N2O2

Rotational constants (GHz): 1.410, 0.454, 0.413

30
C10H16N2O2
C -2.0131 -1.9648 -1.2184
C -1.0022 -1.3642 -0.5939
C -0.3852 -0.0673 -1.0588
C 1.0922 -0.2651 -1.3583
N 1.7557 -0.6098 -0.0931
C 1.6540 0.4183 0.9471
C 2.3333 -0.0255 2.2334
N 2.4829 -1.3644 2.3709
O 2.6749 0.7825 3.0763
C 0.1814 0.7300 1.2653
C -0.4967 1.0693 -0.0418
C -1.9737 1.4035 -0.1496
C -2.1851 1.2446 -1.6662
O -1.0877 0.4549 -2.1736
H -2.4549 -1.5337 -2.1056
H -2.4031 -2.9073 -0.8625
H -0.5532 -1.8293 0.2738
H 1.4738 0.6616 -1.8050
H 1.2469 -1.0828 -2.0611
H 2.7342 -0.7861 -0.2811
H 2.1375 1.3589 0.6547
H 2.1087 -1.9754 1.6673
H 2.8293 -1.7221 3.2414
H -0.2876 -0.1326 1.7431
H 0.1517 1.5599 1.9704
H 0.0577 1.9009 -0.4934
H -2.5751 0.6865 0.4080
H -2.2157 2.4071 0.1936
H -2.1545 2.2037 -2.1814
H -3.1266 0.7486 -1.9017